Distorted molecules: calculated positions (Å), relaxed positions (Å), forces (meV/Å, ±9) and work on the way back, half of force times distance (meV); atoms in the order of the SMILES, hydrogens last

# FC(F)(F)c1ccc(/C=C\CCl)cc1

22
positions, relaxed positions, forces, work
F -1.622 2.749 2.801 -1.622 2.749 2.801 -22 34 31 0
C -0.389 2.230 2.784 -0.389 2.230 2.784 -161 -84 47 0
F 0.469 3.233 2.989 0.469 3.233 2.989 7 12 0 0
F -0.301 1.416 3.848 -0.301 1.416 3.848 4 15 10 0
C -0.112 1.497 1.506 -0.112 1.497 1.506 1533 711 -93 0
C 1.167 1.696 0.886 1.106 1.643 0.855 -4883 -4367 -2629 305
C 1.347 0.932 -0.313 1.347 0.932 -0.313 524 1119 1221 0
C 0.391 0.056 -0.832 0.391 0.056 -0.832 -39 172 246 0
C 0.689 -0.676 -2.074 0.689 -0.676 -2.074 61 30 -14 0
C 0.374 -1.947 -2.358 0.374 -1.947 -2.358 -18 3 45 0
C -0.285 -2.905 -1.430 -0.285 -2.905 -1.430 -2 10 -27 0
Cl -2.021 -3.126 -1.856 -2.021 -3.126 -1.856 -5 -3 1 0
C -0.838 -0.063 -0.174 -0.838 -0.063 -0.174 -8 3 21 0
C -1.088 0.650 0.989 -1.088 0.650 0.989 340 66 -128 0
H 1.856 2.312 1.251 1.856 2.312 1.251 2641 2357 1389 0
H 2.292 1.051 -0.826 2.292 1.051 -0.826 20 -88 -144 0
H 1.242 -0.120 -2.821 1.242 -0.120 -2.821 -4 -3 6 0
H 0.640 -2.337 -3.331 0.640 -2.337 -3.331 5 -3 -22 0
H 0.160 -3.892 -1.505 0.160 -3.892 -1.505 5 -12 0 0
H -0.259 -2.570 -0.399 -0.259 -2.570 -0.399 3 5 19 0
H -1.613 -0.692 -0.590 -1.613 -0.692 -0.590 -12 -11 -13 0
H -2.042 0.560 1.486 -2.042 0.560 1.486 10 33 35 0

Sum of the work: 305 meV. Energy above the relaxed shape: 291 meV

# C=COC/C=C\OC(C)=O

20
positions, relaxed positions, forces, work
C -1.461 1.562 1.228 -1.435 1.525 1.215 1194 -1690 -648 51
C -1.960 2.280 0.208 -1.959 2.197 0.190 2560 -4707 -293 199
O -1.897 1.916 -1.116 -1.882 1.910 -1.132 -598 1615 383 -12
C -1.151 0.818 -1.472 -1.124 0.760 -1.493 917 -3111 8 103
C 0.380 1.056 -1.460 0.347 1.018 -1.414 -1347 -3101 2254 133
C 1.269 0.271 -0.827 1.231 0.249 -0.791 -3584 -601 634 86
O 0.757 -0.818 -0.044 0.811 -0.884 -0.120 1955 -21 -709 80
C 1.754 -1.663 0.480 1.775 -1.651 0.468 2820 3672 -813 57
C 1.143 -2.790 1.089 1.146 -2.828 1.147 -615 -1321 3223 118
O 2.960 -1.360 0.485 2.944 -1.397 0.424 -3129 -896 -297 51
H -0.841 0.600 1.064 -0.836 0.635 1.106 -1174 1880 338 37
H -1.634 1.860 2.250 -1.616 1.901 2.209 -6 172 -85 5
H -2.515 3.076 0.386 -2.543 3.095 0.339 -2366 3598 263 61
H -1.439 -0.129 -0.792 -1.412 -0.092 -0.878 730 2012 -1509 112
H -1.416 0.553 -2.539 -1.413 0.559 -2.523 4 408 1192 11
H 0.754 1.871 -1.924 0.721 1.899 -1.917 941 2481 -1592 14
H 2.283 0.414 -0.726 2.292 0.434 -0.752 1988 253 -34 12
H 1.844 -3.453 1.570 1.920 -3.434 1.605 638 186 107 28
H 0.655 -3.412 0.417 0.591 -3.413 0.418 -1320 -733 -1407 42
H 0.442 -2.484 1.910 0.442 -2.482 1.901 392 -96 -1018 4

Sum of the work: 1191 meV. Energy above the relaxed shape: 1177 meV

# C=C(C#N)/C=C\NC(C)=O

18
positions, relaxed positions, forces, work
C 2.905 -1.660 -1.505 2.860 -1.518 -1.494 -5708 4563 -3655 432
C 1.745 -1.017 -0.917 1.794 -0.970 -0.880 4110 -905 1556 108
C 1.723 -1.021 0.650 1.712 -1.091 0.553 -331 -723 -3930 218
N 1.513 -1.245 1.762 1.590 -1.157 1.702 92 222 945 -15
C 0.807 -0.182 -1.614 0.733 -0.270 -1.590 -3987 -27 -379 144
C -0.476 0.280 -1.119 -0.371 0.324 -1.098 8706 -3985 3482 406
N -0.834 0.402 0.160 -0.777 0.413 0.218 5157 -3295 5194 279
C -1.856 1.069 0.682 -1.942 1.070 0.565 -4769 2652 -5267 515
C -2.213 1.017 2.100 -2.218 1.104 2.045 -531 3538 -140 159
O -2.620 1.611 -0.208 -2.663 1.590 -0.259 1668 -844 2867 -100
H 3.703 -2.075 -1.059 3.628 -2.028 -0.935 2228 -1480 1839 -4
H 2.979 -1.393 -2.682 2.961 -1.450 -2.567 -97 -1079 2903 199
H 0.768 -0.178 -2.748 0.860 -0.226 -2.662 652 -119 1607 102
H -1.023 0.709 -1.723 -1.063 0.805 -1.772 -5531 4040 -5996 451
H -0.054 -0.050 0.918 -0.229 0.002 0.953 -2998 1588 -2595 258
H -3.322 1.076 2.154 -3.292 1.079 2.199 774 -1230 31 10
H -1.625 0.189 2.406 -1.744 0.280 2.575 -112 -538 1923 145
H -2.046 2.105 2.532 -1.836 2.041 2.448 677 -2377 -387 163

Sum of the work: 3471 meV. Energy above the relaxed shape: 3553 meV

# C=CCC(=O)CC(=O)c1ccc([N+](=O)[O-])cc1

28
positions, relaxed positions, forces, work
C 0.599 2.010 1.966 0.608 2.037 1.947 613 1379 -2580 46
C 1.493 2.148 0.926 1.492 2.155 0.959 -2278 -250 2259 38
C 1.175 2.911 -0.315 1.233 2.915 -0.313 4298 -96 -947 124
C 1.192 1.939 -1.488 1.204 1.925 -1.461 287 -797 384 12
O 2.201 1.413 -1.913 2.214 1.433 -1.905 -152 527 203 5
C -0.163 1.524 -1.997 -0.167 1.540 -2.002 -70 49 188 0
C -1.071 1.023 -0.884 -1.078 1.014 -0.908 439 -965 -369 7
O -1.953 1.690 -0.403 -1.935 1.724 -0.423 -59 385 50 6
C -0.841 -0.405 -0.427 -0.879 -0.386 -0.428 -1141 1089 347 32
C -1.773 -0.887 0.494 -1.792 -0.901 0.495 -869 -654 755 13
C -1.663 -2.190 0.989 -1.641 -2.186 0.988 1186 941 -941 15
C -0.558 -2.919 0.567 -0.558 -2.936 0.548 11 -1288 289 8
N -0.393 -4.329 1.075 -0.386 -4.300 1.071 1621 1251 -1792 27
O -1.205 -4.719 1.849 -1.209 -4.701 1.880 -1315 -929 1421 16
O 0.567 -4.964 0.632 0.568 -4.944 0.665 -546 177 381 8
C 0.374 -2.483 -0.332 0.367 -2.452 -0.360 295 1410 -1075 36
C 0.199 -1.187 -0.864 0.198 -1.164 -0.855 1062 -230 -207 -4
H -0.374 2.523 1.904 -0.367 2.504 1.891 495 -435 122 5
H 0.857 1.501 2.853 0.842 1.468 2.836 202 -543 735 1
H 2.435 1.657 1.025 2.454 1.663 1.025 595 -167 -275 5
H 0.313 3.463 -0.257 0.290 3.456 -0.243 -2162 1090 231 23
H 2.059 3.631 -0.507 2.045 3.616 -0.507 -1330 -944 233 16
H -0.583 2.433 -2.380 -0.644 2.439 -2.394 -603 409 -368 22
H -0.046 0.784 -2.782 -0.029 0.812 -2.796 -13 12 -29 0
H -2.621 -0.267 0.831 -2.614 -0.277 0.815 709 -248 -378 7
H -2.320 -2.636 1.676 -2.333 -2.611 1.697 -818 -255 672 9
H 1.212 -3.065 -0.675 1.195 -3.072 -0.665 -84 -299 243 3
H 0.925 -0.746 -1.570 0.921 -0.773 -1.557 -370 -619 451 12

Sum of the work: 493 meV. Energy above the relaxed shape: 493 meV

# COc1cccnc1-c1cccs1

22
positions, relaxed positions, forces, work
C 0.429 2.924 -0.375 0.453 2.902 -0.342 -753 -739 2831 46
O 0.358 1.548 0.065 0.372 1.558 0.098 203 1391 500 17
C -0.226 0.702 -0.781 -0.194 0.666 -0.753 1667 -2711 1904 102
C -0.653 0.978 -2.014 -0.678 0.997 -2.010 -1103 1262 -2324 21
C -1.218 -0.067 -2.808 -1.235 0.000 -2.804 -124 5124 -2819 167
C -1.279 -1.276 -2.336 -1.289 -1.290 -2.306 -163 -3866 1627 52
N -0.802 -1.641 -1.106 -0.828 -1.616 -1.099 975 1180 270 3
C -0.180 -0.700 -0.339 -0.286 -0.676 -0.319 -2346 -243 -1008 111
C 0.224 -1.185 0.998 0.190 -1.146 0.981 -669 1271 -1711 51
C 0.790 -0.505 2.035 0.799 -0.492 2.028 391 616 -1137 10
C 1.131 -1.364 3.062 1.096 -1.356 3.114 568 1402 1789 42
C 0.728 -2.600 2.871 0.710 -2.644 2.871 -1205 -3530 -418 89
S -0.101 -2.807 1.347 -0.015 -2.824 1.336 764 -684 918 34
H -0.599 3.283 -0.504 -0.539 3.319 -0.518 514 275 -269 22
H 0.964 3.456 0.431 0.940 3.447 0.459 -637 -219 -224 5
H 1.063 2.954 -1.186 1.050 2.983 -1.252 870 346 -2248 74
H -0.614 2.036 -2.381 -0.627 2.011 -2.375 -141 -1317 210 18
H -1.615 0.229 -3.851 -1.618 0.228 -3.788 681 -748 1870 58
H -1.733 -2.069 -2.925 -1.712 -2.097 -2.887 114 -19 270 7
H 1.029 0.530 1.962 1.020 0.560 2.015 116 413 96 8
H 1.565 -1.090 3.996 1.572 -1.034 4.027 416 385 314 17
H 0.841 -3.441 3.563 0.815 -3.496 3.521 -139 413 -440 0

Sum of the work: 953 meV. Energy above the relaxed shape: 942 meV